Torsional energies (computed, isolated molecules, the rest relaxed at each angle, atoms numbered as in the SMILES, hydrogens last, from a machine-learned potential, ±0.1 kcal/mol)

CC(=O)CC1=NCCO1:

C1-C2-C4-C5 angle (degrees)	energy (kcal/mol)
-165	0.3
-150	0.7
-135	1.1
-120	1.4
-105	1.2
-90	0.9
-75	0.7
-60	0.4
-45	0.0
-30	0.0
-15	0.2
0	0.5
15	0.2
30	0.0
45	0.0
60	0.4
75	0.7
90	0.9
105	1.2
120	1.4
135	1.1
150	0.7
165	0.3
180	0.3

CSC1=CCC1:

C1-S2-C3-C4 angle (degrees)	energy (kcal/mol)
-165	1.8
-150	1.7
-135	2.0
-120	2.5
-105	3.2
-90	3.8
-75	4.2
-60	3.9
-45	2.9
-30	1.6
-15	0.4
0	0.0
15	0.4
30	1.6
45	2.9
60	3.9
75	4.2
90	3.8
105	3.2
120	2.5
135	2.0
150	1.7
165	1.8
180	1.9

CS(=O)(=O)/C=C/C[SiH3]:

C5-C6-C7-Si8 angle (degrees)	energy (kcal/mol)
-165	3.2
-150	2.0
-135	0.9
-120	0.3
-105	0.0
-90	0.2
-75	0.7
-60	1.4
-45	1.9
-30	2.0
-15	2.0
0	2.0
15	2.0
30	2.0
45	1.9
60	1.4
75	0.7
90	0.2
105	0.0
120	0.3
135	0.9
150	2.0
165	3.2
180	3.8